## Conformers (calculated, gas phase, atoms numbered as in the SMILES, hydrogens last, ±0.1 kcal/mol)

### C=C/C=C(\CO)C(=O)c1ccc(C)cc1

conformer: shape | relative energy (kcal/mol)
- 1: C1-C2-C3-C4 -180°; C3-C4-C5-O6 102°; C4-C5-O6-H22 60°; C3-C4-C7-O8 -149°; C4-C7-C9-C10 -151°; hydrogen bond O6-H···O8 2.12 Å | 0.00
- 2: C1-C2-C3-C4 180°; C3-C4-C5-O6 -101°; C4-C5-O6-H22 -60°; C3-C4-C7-O8 149°; C4-C7-C9-C10 -33°; hydrogen bond O6-H···O8 2.13 Å | 0.01
- 3: C1-C2-C3-C4 -180°; C3-C4-C5-O6 102°; C4-C5-O6-H22 60°; C3-C4-C7-O8 -150°; C4-C7-C9-C10 -150°; hydrogen bond O6-H···O8 2.11 Å | 0.03
- 4: C1-C2-C3-C4 178°; C3-C4-C5-O6 138°; C4-C5-O6-H22 66°; C3-C4-C7-O8 153°; C4-C7-C9-C10 -37°; hydrogen bond O6-H···O8 2.14 Å | 0.42

### CC(C)C[SiH2]C(N)=O

- 1: C1-C2-C4-Si5 -179°; C2-C4-Si5-C6 -82°; C4-Si5-C6-N7 138°; Si5-C6-N7-H20 -2° | 0.00
- 2: C1-C2-C4-Si5 -173°; C2-C4-Si5-C6 53°; C4-Si5-C6-N7 -134°; Si5-C6-N7-H20 -1° | 0.00
- 3: C1-C2-C4-Si5 -60°; C2-C4-Si5-C6 -50°; C4-Si5-C6-N7 -118°; Si5-C6-N7-H20 -178° | 0.24
- 4: C1-C2-C4-Si5 -62°; C2-C4-Si5-C6 -162°; C4-Si5-C6-N7 -136°; Si5-C6-N7-H20 2° | 0.37
- 5: C1-C2-C4-Si5 66°; C2-C4-Si5-C6 179°; C4-Si5-C6-N7 -130°; Si5-C6-N7-H20 0° | 0.70

### CC[C@H]1C[C@H](O)CCC1=O

- 1: C1-C2-C3-C4 166°; C4-C5-O6-H20 60° | 0.00
- 2: C1-C2-C3-C4 -55°; C4-C5-O6-H20 62° | 0.76
- 3: C1-C2-C3-C4 -55°; C4-C5-O6-H20 176° | 0.76
- 4: C1-C2-C3-C4 175°; C4-C5-O6-H20 180° | 1.89
- 5: C1-C2-C3-C4 174°; C4-C5-O6-H20 58° | 1.92

### C#C/C(Cc1ccc(OC)cc1)=N/C

- 1: C2-C3-C4-C5 102°; C3-C4-C5-C6 -60°; C7-C8-O9-C10 179° | 0.00
- 2: C2-C3-C4-C5 -105°; C3-C4-C5-C6 -123°; C7-C8-O9-C10 180° | 0.02
- 3: C2-C3-C4-C5 -65°; C3-C4-C5-C6 116°; C7-C8-O9-C10 0° | 0.23
- 4: C2-C3-C4-C5 -72°; C3-C4-C5-C6 -89°; C7-C8-O9-C10 -180° | 0.31
- 5: C2-C3-C4-C5 -73°; C3-C4-C5-C6 -95°; C7-C8-O9-C10 1° | 0.32

### C#C/C(Cc1ccc(OC)cc1)=N\C

- 1: C2-C3-C4-C5 68°; C3-C4-C5-C6 -105°; C7-C8-O9-C10 0° | 0.00
- 2: C2-C3-C4-C5 -67°; C3-C4-C5-C6 112°; C7-C8-O9-C10 2° | 0.01
- 3: C2-C3-C4-C5 -66°; C3-C4-C5-C6 102°; C7-C8-O9-C10 180° | 0.06
- 4: C2-C3-C4-C5 -67°; C3-C4-C5-C6 -70°; C7-C8-O9-C10 2° | 0.06

### CC(C)(C)O[C@H]1CCCN1C(F)(F)F

- 1: C1-C2-O5-C6 -48°; C2-O5-C6-C7 168°; C9-N10-C11-F12 173° | 0.00
- 2: C1-C2-O5-C6 66°; C2-O5-C6-C7 108°; C9-N10-C11-F12 -176° | 0.37
- 3: C1-C2-O5-C6 -175°; C2-O5-C6-C7 104°; C9-N10-C11-F12 -69° | 0.68